Proton affinities of NC#CCCC(=O)O, computed (isolated molecules, 298.15 K, ±1.9 kJ/mol)

ion formed,atom,proton affinity (kJ/mol)
[NH3+]C#CCCC(=O)O,N,839.6